Calculated electron affinities of radicals (isolated molecules, 298.15 K, from a machine-learned potential, ±2 kJ/mol):

radical: anion, electron affinity (kJ/mol)
[NH]CN1CCC(F)CC1: [NH-]CN1CCC(F)CC1, 119
CCC=C(O)[CH]S(C)=O: CCC=C(O)[CH-]S(C)=O, 166
C#CC1(C#N)CCC[N]1: C#CC1(C#N)CCC[N-]1, 172
CC(N)C[CH]C(=O)O: CC(N)C[CH-]C(=O)O, 181
[CH2]C(=O)ON=CC(C)C: [CH2-]C(=O)ON=CC(C)C, 182
[CH2]S(=O)CC(O)=CCC: [CH2-]S(=O)CC(O)=CCC, 221
CCC=C([O])CS(C)=O: CCC=C([O-])CS(C)=O, 223
CS(=O)[CH]N=C=S: CS(=O)[CH-]N=C=S, 229
[CH2]S(=O)CN=C=S: [CH2-]S(=O)CN=C=S, 230
[S]C1=CC(Cl)C1: [S-]C1=CC(Cl)C1, 266
[NH]C=CC=C[N+](=O)[O-]: [NH-]C=CC=C[N+](=O)[O-], 271
[S]c1ncon1: [S-]c1ncon1, 291
C=Cc1ccnc([O])n1: C=Cc1ccnc([O-])n1, 315
CC(N)CCC([O])=O: CC(N)CCC(=O)[O-], 339
[C]#CC1(C#N)CCCN1: [C-]#CC1(C#N)CCCN1, 349